## Conformers of CN(C)c1ccc(S)s1, computed (gas phase, atoms numbered as in the SMILES, hydrogens last, from a machine-learned potential, ±0.004 eV)

conformer: shape | ΔE (eV)
1: C1-N2-C4-C5 -16°; C6-C7-S8-H18 99° | 0.000
2: C1-N2-C4-C5 -11°; C6-C7-S8-H18 -6° | 0.140

18
CN(C)c1ccc(S)s1 conformer 1, 0.000 eV
C -1.5415 1.6582 -0.5324
N -0.2109 1.3576 -0.0453
C 0.8561 2.0533 -0.7385
C 0.0102 0.0278 0.2627
C -0.9207 -0.9694 0.4460
C -0.3314 -2.2014 0.8359
C 1.0289 -2.1518 0.9268
S 2.1232 -3.4215 1.4236
S 1.6151 -0.5649 0.5490
H -1.7659 1.1450 -1.4756
H -2.2814 1.3638 0.2084
H -1.6212 2.7313 -0.6854
H 0.6166 3.1134 -0.7743
H 1.0020 1.6846 -1.7609
H 1.7902 1.9391 -0.1923
H -1.9810 -0.8313 0.3133
H -0.8900 -3.1034 1.0345
H 2.5018 -3.8306 0.2043

18
CN(C)c1ccc(S)s1 conformer 2, 0.140 eV
C -0.5190 -0.8687 -2.0857
N -0.9580 0.0264 -1.0351
C -1.2975 1.3567 -1.5090
C -0.1826 -0.0305 0.1166
C 0.7852 -0.9349 0.4603
C 1.2904 -0.7318 1.7811
C 0.7144 0.3238 2.4171
S 1.0177 0.9984 4.0102
S -0.4698 1.0932 1.4166
H 0.4883 -0.6265 -2.4490
H -1.2185 -0.7996 -2.9150
H -0.5202 -1.8931 -1.7194
H -1.7722 1.9264 -0.7130
H -2.0097 1.2643 -2.3258
H -0.4198 1.9127 -1.8607
H 1.1303 -1.7199 -0.1924
H 2.0628 -1.3401 2.2272
H 1.8783 0.0433 4.3761